Vibrations (calculated, gas phase, harmonic):

CC(C)[C@]1(NN)C[C@H]2C[C@H]3CCC[C@@H]3O[C@@H]2CS1, C14H26N2OS

Vibrational wavenumbers, cm⁻¹: 49, 65, 83, 96, 128, 138, 168, 181, 195, 221, 234, 249, 259, 281, 293, 299, 326, 348, 357, 369, 377, 400, 418, 454, 492, 512, 546, 569, 598, 626, 646, 667, 768, 775, 797, 826, 831, 837, 894, 910, 912, 932, 935, 948, 967, 971, 981, 1007, 1015, 1048, 1057, 1063, 1094, 1103, 1107, 1126, 1146, 1151, 1157, 1163, 1173, 1177, 1200, 1204, 1229, 1234, 1248, 1258, 1263, 1270, 1277, 1292, 1321, 1323, 1324, 1332, 1333, 1348, 1353, 1361, 1370, 1379, 1391, 1399, 1405, 1414, 1419, 1423, 1479, 1488, 1493, 1496, 1498, 1504, 1508, 1509, 1522, 1523, 1529, 1665, 2933, 2967, 3000, 3006, 3015, 3031, 3038, 3042, 3048, 3049, 3054, 3059, 3061, 3070, 3096, 3104, 3107, 3110, 3112, 3114, 3119, 3122, 3125, 3462, 3489, 3592
Zero-point energy: 10.788 eV
Entropy at 298.15 K (vibrations below 60 cm^-1 counted as 60): 556.9 J/(mol K)
Rotational constants (GHz): 0.788, 0.210, 0.200

CC(C)[C@]1(NN)C[C@H]2C[C@@H]3CCC[C@@H]3O[C@@H]2CS1, C14H26N2OS

Vibrational wavenumbers, cm⁻¹: 42, 49, 72, 87, 126, 138, 166, 180, 199, 222, 227, 258, 264, 274, 297, 308, 318, 325, 348, 380, 391, 406, 422, 437, 474, 491, 558, 590, 648, 652, 710, 720, 763, 771, 787, 795, 831, 864, 888, 900, 912, 915, 930, 944, 948, 964, 980, 1000, 1014, 1032, 1038, 1065, 1076, 1094, 1105, 1117, 1125, 1130, 1156, 1162, 1179, 1186, 1198, 1204, 1218, 1227, 1254, 1261, 1276, 1283, 1290, 1296, 1312, 1314, 1321, 1336, 1346, 1348, 1355, 1364, 1370, 1374, 1395, 1398, 1400, 1409, 1414, 1420, 1478, 1480, 1483, 1492, 1494, 1494, 1499, 1510, 1516, 1520, 1534, 1674, 2955, 2998, 3005, 3010, 3022, 3032, 3035, 3041, 3042, 3054, 3054, 3056, 3059, 3067, 3071, 3098, 3108, 3109, 3113, 3113, 3118, 3126, 3142, 3468, 3486, 3582
Zero-point energy: 10.785 eV
Entropy at 298.15 K (vibrations below 60 cm^-1 counted as 60): 558.7 J/(mol K)
Rotational constants (GHz): 0.835, 0.220, 0.205

c1ccc(Cc2ccc(Cc3ccccc3)c3c2CCC3)cc1, C23H22

Vibrational wavenumbers, cm⁻¹: 18, 20, 24, 31, 36, 62, 139, 146, 156, 180, 182, 225, 263, 269, 300, 313, 370, 410, 410, 456, 462, 494, 506, 508, 529, 569, 580, 602, 627, 629, 640, 687, 708, 712, 724, 740, 757, 800, 806, 828, 850, 859, 860, 864, 892, 910, 913, 932, 938, 939, 963, 980, 988, 988, 1004, 1004, 1018, 1018, 1026, 1046, 1050, 1050, 1060, 1099, 1100, 1156, 1171, 1171, 1173, 1186, 1194, 1199, 1200, 1208, 1220, 1222, 1229, 1244, 1267, 1269, 1298, 1317, 1325, 1327, 1344, 1344, 1347, 1359, 1370, 1370, 1454, 1477, 1478, 1483, 1487, 1488, 1490, 1508, 1532, 1532, 1532, 1629, 1632, 1636, 1649, 1652, 1654, 3026, 3027, 3028, 3029, 3051, 3069, 3071, 3078, 3081, 3112, 3161, 3166, 3166, 3170, 3172, 3178, 3184, 3185, 3193, 3193, 3205, 3206
Zero-point energy: 10.405 eV
Entropy at 298.15 K (vibrations below 60 cm^-1 counted as 60): 589.1 J/(mol K)
Rotational constants (GHz): 0.461, 0.150, 0.139